Calculated conformers of CS[C@H]1CC(=O)N(O)C1 (isolated molecules, atoms numbered as in the SMILES, hydrogens last, from a machine-learned potential, ±0.1 kcal/mol)

conformer	shape	relative energy (kcal/mol)
1	C1-S2-C3-C4 177°; C5-N7-O8-H16 -9°; hydrogen bond O8-H···O6 2.07 Å	0.00
2	C1-S2-C3-C4 -61°; C5-N7-O8-H16 8°; hydrogen bond O8-H···O6 2.07 Å	0.31
3	C1-S2-C3-C4 -56°; C5-N7-O8-H16 -10°; hydrogen bond O8-H···O6 2.07 Å	0.42
4	C1-S2-C3-C4 -60°; C5-N7-O8-H16 -9°; hydrogen bond O8-H···O6 2.07 Å	0.42
5	C1-S2-C3-C4 172°; C5-N7-O8-H16 8°; hydrogen bond O8-H···O6 2.08 Å	0.73